Bonds broken and formed (calculated, gas phase, 298.15 K, bond dissociation enthalpies in kJ/mol, machine-learned potential, ±2 kJ/mol)

CS(=O)(=O)C=CCC(=O)O + methane, C → methanol, CO + CS(=O)(=O)C=CCC=O
Broken: O-C in CS(=O)(=O)C=CCC(=O)O 458.4, C-H in methane, C 438.0
Formed: O-C in methanol, CO 384.1, C-H in CS(=O)(=O)C=CCC=O 374.9
ΔH = 896.4 - 759.0 = 137.4 kJ/mol